## Electron affinities of radicals, calculated (gas phase, 298.15 K, from a machine-learned potential, ±1.9 kJ/mol)

radical: anion; electron affinity (kJ/mol)
CCCSC(=O)[CH]S: CCCSC(=O)[CH-]S; 194.4
CCSC(=O)[CH]Cc1ccccc1: CCSC(=O)[CH-]Cc1ccccc1; 210.1
CCCSC(=O)C[S]: CCCSC(=O)C[S-]; 245.2